Calculated conformers (isolated molecules, atoms numbered as in the SMILES, hydrogens last, ±0.1 kcal/mol)

O=C(O)CSC[SiH3]

conformer: shape | energy above the lowest (kcal/mol)
1: O1-C2-O3-H8 -1°; O1-C2-C4-S5 103°; C2-C4-S5-C6 80°; C4-S5-C6-Si7 173° | 0.00
2: O1-C2-O3-H8 0°; O1-C2-C4-S5 8°; C2-C4-S5-C6 -67°; C4-S5-C6-Si7 -179° | 0.04
3: O1-C2-O3-H8 -2°; O1-C2-C4-S5 90°; C2-C4-S5-C6 -64°; C4-S5-C6-Si7 118° | 0.23
4: O1-C2-O3-H8 1°; O1-C2-C4-S5 19°; C2-C4-S5-C6 -69°; C4-S5-C6-Si7 -75° | 0.33
5: O1-C2-O3-H8 -176°; O1-C2-C4-S5 153°; C2-C4-S5-C6 -67°; C4-S5-C6-Si7 179° | 0.61

O=CCSCC1CC1

1: O1-C2-C3-S4 -107°; C2-C3-S4-C5 68°; C3-S4-C5-C6 67°; S4-C5-C6-C7 -164° | 0.00
2: O1-C2-C3-S4 -106°; C2-C3-S4-C5 62°; C3-S4-C5-C6 57°; S4-C5-C6-C7 73° | 0.98
3: O1-C2-C3-S4 105°; C2-C3-S4-C5 -69°; C3-S4-C5-C6 -176°; S4-C5-C6-C7 -82° | 1.21
4: O1-C2-C3-S4 105°; C2-C3-S4-C5 -71°; C3-S4-C5-C6 173°; S4-C5-C6-C7 149° | 1.30
5: O1-C2-C3-S4 -146°; C2-C3-S4-C5 78°; C3-S4-C5-C6 -68°; S4-C5-C6-C7 95° | 1.56

O=CCSC[C@@H]1CO1

1: O1-C2-C3-S4 -107°; C2-C3-S4-C5 67°; C3-S4-C5-C6 67°; S4-C5-C6-C7 -101° | 0.00
2: O1-C2-C3-S4 132°; C2-C3-S4-C5 -80°; C3-S4-C5-C6 71°; S4-C5-C6-C7 -101° | 0.98
3: O1-C2-C3-S4 -3°; C2-C3-S4-C5 -60°; C3-S4-C5-C6 -60°; S4-C5-C6-C7 148° | 1.19
4: O1-C2-C3-S4 122°; C2-C3-S4-C5 99°; C3-S4-C5-C6 -66°; S4-C5-C6-C7 148° | 1.56
5: O1-C2-C3-S4 -102°; C2-C3-S4-C5 61°; C3-S4-C5-C6 60°; S4-C5-C6-C7 138° | 1.76

O=CCSCCl

1: O1-C2-C3-S4 101°; C2-C3-S4-C5 -71°; C3-S4-C5-Cl6 -72° | 0.00
2: O1-C2-C3-S4 6°; C2-C3-S4-C5 -65°; C3-S4-C5-Cl6 -63° | 1.05
3: O1-C2-C3-S4 141°; C2-C3-S4-C5 -72°; C3-S4-C5-Cl6 74° | 1.38
4: O1-C2-C3-S4 126°; C2-C3-S4-C5 101°; C3-S4-C5-Cl6 -66° | 2.00
5: O1-C2-C3-S4 104°; C2-C3-S4-C5 -70°; C3-S4-C5-Cl6 179° | 2.74

O=CCSCOC(F)(F)F

1: O1-C2-C3-S4 102°; C2-C3-S4-C5 -71°; C3-S4-C5-O6 -73°; S4-C5-O6-C7 175°; C5-O6-C7-F8 178° | 0.00
2: O1-C2-C3-S4 -131°; C2-C3-S4-C5 65°; C3-S4-C5-O6 -74°; S4-C5-O6-C7 172°; C5-O6-C7-F8 -61° | 0.62
3: O1-C2-C3-S4 -4°; C2-C3-S4-C5 65°; C3-S4-C5-O6 69°; S4-C5-O6-C7 -132°; C5-O6-C7-F8 62° | 0.78
4: O1-C2-C3-S4 127°; C2-C3-S4-C5 93°; C3-S4-C5-O6 -67°; S4-C5-O6-C7 177°; C5-O6-C7-F8 58° | 1.53
5: O1-C2-C3-S4 125°; C2-C3-S4-C5 87°; C3-S4-C5-O6 69°; S4-C5-O6-C7 -157°; C5-O6-C7-F8 -55° | 1.94

O=CCSCS

1: O1-C2-C3-S4 100°; C2-C3-S4-C5 -62°; C3-S4-C5-S6 -57°; S4-C5-S6-H12 87° | 0.00
2: O1-C2-C3-S4 99°; C2-C3-S4-C5 -71°; C3-S4-C5-S6 -66°; S4-C5-S6-H12 -61° | 0.17
3: O1-C2-C3-S4 103°; C2-C3-S4-C5 -69°; C3-S4-C5-S6 -177°; S4-C5-S6-H12 65° | 1.66
4: O1-C2-C3-S4 124°; C2-C3-S4-C5 -74°; C3-S4-C5-S6 78°; S4-C5-S6-H12 -82° | 2.01